## Computed tautomers (gas phase, 298.15 K, machine-learned potential, ±0.016 eV)

{"tautomer_a": "O=c1[nH]cccc1O", "tautomer_b": "Oc1cccnc1O", "delta_h_a_to_b_ev": 0.167, "delta_g_a_to_b_ev": 0.160}
{"tautomer_a": "O=C1CC=CN=C1O", "tautomer_b": "Oc1cccnc1O", "delta_h_a_to_b_ev": -0.860, "delta_g_a_to_b_ev": -0.834}
{"tautomer_a": "O=C1CC=CNC1=O", "tautomer_b": "Oc1cccnc1O", "delta_h_a_to_b_ev": -0.572, "delta_g_a_to_b_ev": -0.523}
{"tautomer_a": "Oc1ccc[nH]c1=S", "tautomer_b": "Oc1cccnc1S", "delta_h_a_to_b_ev": 0.280, "delta_g_a_to_b_ev": 0.229}
{"tautomer_a": "O=C1CC=CNC1=S", "tautomer_b": "Oc1cccnc1S", "delta_h_a_to_b_ev": -0.632, "delta_g_a_to_b_ev": -0.627}
{"tautomer_a": "O=C1CC=CN=C1S", "tautomer_b": "Oc1cccnc1S", "delta_h_a_to_b_ev": -0.777, "delta_g_a_to_b_ev": -0.770}
{"tautomer_a": "O=c1[nH]cccc1-c1ccccc1", "tautomer_b": "Oc1ncccc1-c1ccccc1", "delta_h_a_to_b_ev": 0.007, "delta_g_a_to_b_ev": 0.010}
{"tautomer_a": "O=c1[nH]cccc1Br", "tautomer_b": "Oc1ncccc1Br", "delta_h_a_to_b_ev": -0.016, "delta_g_a_to_b_ev": -0.011}
{"tautomer_a": "O=c1[nH]cccc1C(F)(F)F", "tautomer_b": "Oc1ncccc1C(F)(F)F", "delta_h_a_to_b_ev": -0.022, "delta_g_a_to_b_ev": -0.016}
{"tautomer_a": "S=C1CC=CNC1=S", "tautomer_b": "Sc1cccnc1S", "delta_h_a_to_b_ev": -0.982, "delta_g_a_to_b_ev": -0.979}
{"tautomer_a": "S=c1[nH]cccc1S", "tautomer_b": "Sc1cccnc1S", "delta_h_a_to_b_ev": 0.086, "delta_g_a_to_b_ev": 0.057}
{"tautomer_a": "S=C1CC=CN=C1S", "tautomer_b": "Sc1cccnc1S", "delta_h_a_to_b_ev": -1.177, "delta_g_a_to_b_ev": -1.170}
{"tautomer_a": "S=c1[nH]cccc1-c1ccccc1", "tautomer_b": "Sc1ncccc1-c1ccccc1", "delta_h_a_to_b_ev": -0.148, "delta_g_a_to_b_ev": -0.151}
{"tautomer_a": "S=c1[nH]cccc1Cc1ccccc1", "tautomer_b": "Sc1ncccc1Cc1ccccc1", "delta_h_a_to_b_ev": 0.002, "delta_g_a_to_b_ev": -0.013}